**Electron affinities of radicals (calculated, isolated molecules, 298.15 K, from a machine-learned potential, ±2 kJ/mol)**

| radical | anion | electron affinity (kJ/mol) |
| --- | --- | --- |
| COC(=O)c1cccc(C[O])n1 | COC(=O)c1cccc(C[O-])n1 | 227 |
| COCC(C[O])Cc1ccc(Cl)cc1 | COCC(C[O-])Cc1ccc(Cl)cc1 | 224 |
| CN(C)C1C[CH]C(=O)C(c2ccccc2)C1 | CN(C)C1C[CH-]C(=O)C(c2ccccc2)C1 | 183 |
| CN(C)C1CCC(=O)[C](c2ccccc2)C1 | CN(C)C1CCC(=O)[C-](c2ccccc2)C1 | 200 |
| CC#Cc1ccnc([O])c1 | CC#Cc1ccnc([O-])c1 | 272 |
| C=CN1CCN([S])CC1 | C=CN1CCN([S-])CC1 | 149 |
| COCC([O])CCN | COCC([O-])CCN | 219 |
| [NH]CCF | [NH-]CCF | 99 |
| [O]B(O)OCOc1ccccc1 | [O-]B(O)OCOc1ccccc1 | 362 |
| [CH2]S(=O)(=O)NCF | [CH2-]S(=O)(=O)NCF | 223 |
| CS(=O)(=O)[N]CF | CS(=O)(=O)[N-]CF | 337 |